# Calculated reaction enthalpies from bond strengths (gas phase, 298.15 K, bond dissociation enthalpies in kcal/mol, from a machine-learned potential, ±0.4 kcal/mol)

CO[SiH2]N + [H][H] (hydrogen) → CO (methanol) + N[SiH3]
Broken: O-Si in CO[SiH2]N 117.6, H-H in [H][H] (hydrogen) 104.1
Formed: O-H in CO (methanol) 104.7, Si-H in N[SiH3] 90.8
ΔH = 221.7 - 195.5 = 26.2 kcal/mol